Bonds broken and formed (computed, isolated molecules, 298.15 K, bond dissociation enthalpies in kJ/mol, from a machine-learned potential, ±2 kJ/mol)

O=C(O)CCC(=O)S + ClCl → O=C(S)CC(Cl)C(=O)O + Cl
Broken: C-H in O=C(O)CCC(=O)S 401, Cl-Cl in ClCl 242
Formed: C-Cl in O=C(S)CC(Cl)C(=O)O 315, H-Cl in Cl 431
ΔH = 643 - 746 = -103 kJ/mol